## Bonds broken and formed (computed, gas phase, 298.15 K, bond dissociation enthalpies in kcal/mol, from a machine-learned potential, ±0.5 kcal/mol)

COC(=O)c1cccc(P(C)(C)=O)c1 + hydrogen, [H][H] -> dimethylphosphorylbenzene, CP(C)(=O)c1ccccc1 + methyl formate, COC=O
Broken: C-C in COC(=O)c1cccc(P(C)(C)=O)c1 108.1, H-H in hydrogen, [H][H] 104.1
Formed: C-H in dimethylphosphorylbenzene, CP(C)(=O)c1ccccc1 112.7, C-H in methyl formate, COC=O 99.4
ΔH = 212.2 - 212.1 = 0.1 kcal/mol

O=C(O)C(Nc1ccco1)C1CCC1 + hydrogen chloride, Cl -> O=C(O)Cl + c1coc(NCC2CCC2)c1
Broken: C-C in O=C(O)C(Nc1ccco1)C1CCC1 84.6, Cl-H in hydrogen chloride, Cl 103.0
Formed: C-Cl in O=C(O)Cl 84.1, C-H in c1coc(NCC2CCC2)c1 91.6
ΔH = 187.6 - 175.7 = 11.9 kcal/mol

NC(=O)c1cc(Br)on1 + methane, C -> methylamine, CN + O=Cc1cc(Br)on1
Broken: N-C in NC(=O)c1cc(Br)on1 104.2, C-H in methane, C 104.7
Formed: N-C in methylamine, CN 84.2, C-H in O=Cc1cc(Br)on1 93.1
ΔH = 208.9 - 177.3 = 31.6 kcal/mol

CN(CC1CC1)C(=O)CC1CC1 + chloromethane, CCl -> methane, C + CN(C(=O)CC1CC1)C(Cl)C1CC1
Broken: H-C in CN(CC1CC1)C(=O)CC1CC1 93.1, C-Cl in chloromethane, CCl 83.6
Formed: H-C in methane, C 104.7, C-Cl in CN(C(=O)CC1CC1)C(Cl)C1CC1 80.4
ΔH = 176.7 - 185.1 = -8.4 kcal/mol

CNC(=O)CO + chloromethane, CCl -> CCNC(=O)CO + hydrogen chloride, Cl
Broken: C-H in CNC(=O)CO 94.2, C-Cl in chloromethane, CCl 83.6
Formed: C-C in CCNC(=O)CO 84.1, H-Cl in hydrogen chloride, Cl 103.0
ΔH = 177.8 - 187.1 = -9.3 kcal/mol

C=C(C)CC + bromine, BrBr -> C=C(C)CCBr + hydrogen bromide, Br
Broken: C-H in C=C(C)CC 101.6, Br-Br in bromine, BrBr 46.0
Formed: C-Br in C=C(C)CCBr 71.1, H-Br in hydrogen bromide, Br 87.2
ΔH = 147.6 - 158.3 = -10.7 kcal/mol